Bond dissociation enthalpies of CCC1CCC(NC(C)=O)CC1, computed (gas phase, 298.15 K, ±0.5 kcal/mol):

| bond | radicals formed | bond dissociation enthalpy (kcal/mol) |
| --- | --- | --- |
| N-H | CCC1CCC([N]C(C)=O)CC1 + [H] (hydrogen atom) | 107.2 |
| C-H | [CH2]CC1CCC(NC(C)=O)CC1 + [H] (hydrogen atom) | 101.0 |
| C-H | C[CH]C1CCC(NC(C)=O)CC1 + [H] (hydrogen atom) | 99.5 |
| C-H | CCC1C[CH]C(NC(C)=O)CC1 + [H] (hydrogen atom) | 99.4 |
| C-H | CCC1[CH]CC(NC(C)=O)CC1 + [H] (hydrogen atom) | 99.1 |
| C-H | [CH2]C(=O)NC1CCC(CC)CC1 + [H] (hydrogen atom) | 98.4 |
| C-H | CC[C]1CCC(NC(C)=O)CC1 + [H] (hydrogen atom) | 97.8 |
| C-N | CCC1CCC([NH])CC1 + C[C]=O (acetyl radical) | 96.9 |
| C-N | CCC1CC[CH]CC1 + CC([NH])=O | 96.8 |
| C-H | CCC1CC[C](NC(C)=O)CC1 + [H] (hydrogen atom) | 95.3 |
| C-C | [CH3] (methyl radical) + [CH2]C1CCC(NC(C)=O)CC1 | 89.5 |
| C-C | [CH2]C (ethyl radical) + CC(=O)NC1CC[CH]CC1 | 87.9 |
| C-C | CCC1CCC(N[C]=O)CC1 + [CH3] (methyl radical) | 87.9 |